**Calculated electron affinities of radicals (gas phase, 298.15 K, ±3 kJ/mol)**

| radical | anion | electron affinity (kJ/mol) |
| --- | --- | --- |
| C[Si](C)(C)c1ccc2ccccc2c1[N]O | C[Si](C)(C)c1ccc2ccccc2c1[N-]O | 177 |
| C[Si](C)(C)c1cccc(CCCC[O])c1 | C[Si](C)(C)c1cccc(CCCC[O-])c1 | 207 |
| C[Si](C)(C)c1cccc([N]C(=O)O)c1 | C[Si](C)(C)c1cccc([N-]C(=O)O)c1 | 289 |
| C[Si](C)(C)c1cccc(B([O])O)c1C(=O)O | C[Si](C)(C)c1cccc(B([O-])O)c1C(=O)O | 329 |
| C[Si](C)(C)c1cccc(NC([O])=O)c1 | C[Si](C)(C)c1cccc(NC(=O)[O-])c1 | 370 |